Geometry, calculated (gas phase, Å, at the energy minimum):

C[C@@]1(S(N)(=O)=O)C[C@@](C#N)(C(=O)COC(F)(F)F)CC[C@H]1O, C11H15F3N2O5S

37
C[C@@]1(S(N)(=O)=O)C[C@@](C#N)(C(=O)COC(F)(F)F)CC[C@H]1O
C -0.528 -0.662 -1.762
C 0.834 -0.482 -1.097
S 2.104 -0.758 -2.363
N 1.881 -2.349 -2.797
O 1.792 0.077 -3.479
O 3.394 -0.714 -1.746
C 1.133 0.967 -0.649
C 0.438 1.397 0.655
C 1.039 2.666 1.099
N 1.477 3.667 1.482
C -1.046 1.776 0.431
O -1.485 1.966 -0.674
C -1.914 2.052 1.660
O -2.244 0.852 2.371
C -3.358 0.222 1.955
F -3.281 -0.149 0.672
F -4.446 0.983 2.072
F -3.513 -0.856 2.696
C 0.671 0.352 1.761
C 0.264 -1.033 1.295
C 1.052 -1.469 0.073
O 0.623 -2.780 -0.221
H -0.604 -1.646 -2.220
H -1.322 -0.597 -1.023
H -0.690 0.107 -2.511
H 1.375 -2.414 -3.672
H 2.794 -2.782 -2.874
H 2.206 1.058 -0.471
H 0.868 1.654 -1.450
H -2.812 2.568 1.331
H -1.373 2.671 2.372
H 1.737 0.365 1.997
H 0.140 0.631 2.669
H -0.802 -1.078 1.069
H 0.448 -1.762 2.083
H 2.120 -1.457 0.322
H 1.027 -3.042 -1.056

Rotational constants (GHz): 0.449, 0.175, 0.153

C[C@@]1(S(N)(=O)=O)C[C@](C#N)(C(=O)COC(F)(F)F)CC[C@@H]1O, C11H15F3N2O5S

37
C[C@@]1(S(N)(=O)=O)C[C@](C#N)(C(=O)COC(F)(F)F)CC[C@@H]1O
C 0.868 1.518 -2.194
C 1.132 0.185 -1.492
S 2.848 -0.246 -1.878
N 3.726 0.926 -1.138
O 3.159 -1.485 -1.221
O 3.023 -0.109 -3.288
C 0.980 0.241 0.032
C -0.481 0.357 0.503
C -1.032 1.700 0.270
N -1.498 2.750 0.131
C -0.547 0.065 2.018
O 0.275 -0.621 2.561
C -1.732 0.658 2.770
O -1.873 0.078 4.054
C -2.685 -0.992 4.098
F -2.377 -1.908 3.174
F -3.964 -0.657 3.882
F -2.592 -1.536 5.291
C -1.380 -0.698 -0.189
C -1.217 -0.671 -1.704
C 0.235 -0.932 -2.085
O 0.515 -2.221 -1.580
H 1.542 2.285 -1.816
H -0.146 1.861 -2.018
H 1.019 1.414 -3.266
H 4.243 1.478 -1.806
H 4.303 0.548 -0.402
H 1.557 1.075 0.432
H 1.367 -0.676 0.472
H -1.547 1.720 2.926
H -2.649 0.570 2.186
H -1.079 -1.675 0.185
H -2.422 -0.532 0.085
H -1.820 -1.467 -2.139
H -1.568 0.272 -2.122
H 0.348 -0.909 -3.174
H 1.467 -2.367 -1.559

Rotational constants (GHz): 0.579, 0.130, 0.127